**Computed bonds broken and formed (gas phase, 298.15 K, bond dissociation enthalpies in kcal/mol, ±0.5 kcal/mol)**

C1CNc2snnc2C1 + hydrogen chloride (Cl) → ClC1CCc2nnsc2N1 + hydrogen ([H][H]); broken C-H in C1CNc2snnc2C1 91.5, Cl-H in hydrogen chloride (Cl) 103.0; formed C-Cl in ClC1CCc2nnsc2N1 79.9, H-H in hydrogen ([H][H]) 104.1; ΔH 194.5 - 184.0 = 10.5 kcal/mol